Conformers of CC(C)c1ccc(/C=N/O)cc1, calculated (isolated molecules, atoms numbered as in the SMILES, hydrogens last, ±0.1 kcal/mol)

{"conformer": "1", "shape": "C1-C2-C4-C5 62°; C6-C7-C8-N9 1°; C8-N9-O10-H23 -180°", "delta_e_kcal_per_mol": 0.00}
{"conformer": "2", "shape": "C1-C2-C4-C5 111°; C6-C7-C8-N9 -1°; C8-N9-O10-H23 -180°", "delta_e_kcal_per_mol": 0.11}
{"conformer": "3", "shape": "C1-C2-C4-C5 147°; C6-C7-C8-N9 1°; C8-N9-O10-H23 -180°", "delta_e_kcal_per_mol": 0.32}